Bond dissociation enthalpy by substituent, calculated (gas phase, 298.15 K, ±0.4 kcal/mol)

substituent: molecule; product; bond dissociation enthalpy (kcal/mol)
H: O=C(O)NO; O=[C]O + [NH]O; 79.8
isopropyl: CC(C)N(O)C(=O)O; CC(C)[N]O + O=[C]O; 77.8
4-methoxyphenyl: COc1ccc(N(O)C(=O)O)cc1; COc1ccc([N]O)cc1 + O=[C]O; 65.9
dihydroxyboryl: O=C(O)N(O)B(O)O; O=[C]O + O[N]B(O)O; 92.5
carboxymethyl: O=C(O)CN(O)C(=O)O; O=C(O)C[N]O + O=[C]O; 80.2
2-thienyl: O=C(O)N(O)c1cccs1; O=[C]O + O[N]c1cccs1; 62.1
phenoxy: O=C(O)N(O)Oc1ccccc1; O=[C]O + O[N]Oc1ccccc1; 62.5
4-aminophenyl: Nc1ccc(N(O)C(=O)O)cc1; Nc1ccc([N]O)cc1 + O=[C]O; 65.2